Geometry, calculated (gas phase, Å, at the energy minimum):

22
C6H9F3N2O2
H 0.659 0.818 1.272
H -1.284 0.740 -1.719
C 0.854 0.149 -3.045
H -0.109 0.011 -3.530
H -0.393 -0.734 3.229
H -1.427 -1.917 2.403
F 0.874 -2.953 2.555
C -0.638 -1.184 2.269
O 1.741 1.269 -1.126
C 0.591 -1.906 1.778
O -2.248 -0.239 0.779
H 0.003 2.680 0.054
N -0.501 1.237 -1.334
F 1.673 -1.111 1.778
H -1.689 2.128 0.093
C 0.758 0.926 -1.759
H 1.291 -0.823 -2.826
C -1.147 -0.139 1.289
N -0.319 0.909 1.049
F 0.437 -2.358 0.530
H 1.528 0.674 -3.716
C -0.655 1.822 -0.024

Structure: CC(=O)NCNC(=O)CC(F)(F)F

23
C7H11N3O2
C -0.292 -1.817 1.611
H -2.527 -0.449 0.783
H -1.141 -3.121 0.234
O 0.592 2.521 0.569
H -0.202 2.302 -1.854
H 1.803 0.267 -1.219
C 2.643 1.342 0.958
C 1.422 1.722 0.169
N -1.095 0.667 -0.976
C 0.006 1.246 -1.720
H 0.071 0.750 -2.682
N 0.635 -1.357 2.127
H 3.440 0.961 0.324
H -1.419 1.209 -0.192
H -2.146 -2.776 1.648
N 1.270 1.101 -1.040
C -2.163 -1.232 0.120
C -1.469 -2.340 0.916
H -3.016 -1.659 -0.407
H 2.988 2.210 1.510
O -0.558 -1.431 -1.633
C -1.199 -0.683 -0.913
H 2.355 0.566 1.668

Structure: CC(=O)NCNC(=O)CCC#N

20
C5H10N2O3
H -0.734 2.975 1.719
O 1.082 1.050 1.960
H 0.515 1.568 -1.074
H -0.248 3.371 0.055
O -0.609 -1.030 -1.897
H 1.780 -0.329 -1.452
C 1.527 -0.162 -0.411
C 0.100 3.023 1.025
C 0.755 1.669 0.961
H 0.823 3.735 1.418
C -1.476 -2.462 -0.203
H -0.971 -3.404 0.027
H 2.414 -0.243 0.208
H 0.556 -1.392 0.991
C -0.460 -1.490 -0.774
O -2.513 -2.665 -1.118
H -1.867 -2.054 0.734
N 0.603 -1.192 0.006
H -2.272 -2.140 -1.894
N 0.995 1.174 -0.285

Structure: CC(=O)NCNC(=O)CO

23
C6H9F3N2O3
H 3.792 0.117 0.349
H 4.173 1.774 0.793
O -1.796 -1.697 0.480
H 1.466 1.886 -1.209
H -1.076 -1.991 -1.447
C 3.514 1.155 0.188
H -0.238 2.444 1.105
H -2.700 -1.276 -1.344
N -0.841 0.720 0.164
O 1.751 1.082 1.804
N 1.230 1.892 -0.233
C -1.710 -1.302 -0.893
H -0.863 0.204 1.027
C -0.162 1.996 0.120
O -0.898 0.559 -2.095
F -2.301 -3.152 1.987
H -0.653 2.621 -0.618
F -3.519 -3.076 0.210
H 3.646 1.412 -0.860
F -1.531 -3.873 0.108
C -2.280 -2.931 0.688
C 2.102 1.356 0.669
C -1.105 0.081 -0.992

Structure: CC(=O)NCNC(=O)COC(F)(F)F

25
C5H11N2O6P
O -2.630 -0.928 -0.131
H -0.524 -0.409 3.117
H -0.827 -1.594 -0.220
H -1.196 1.266 -1.212
C 0.385 -1.215 1.369
C 1.300 0.578 -1.373
H 3.061 1.748 -0.889
O 1.512 -1.144 1.834
H 1.500 2.475 -0.467
C 2.031 1.880 -1.208
H 0.785 -2.062 -1.779
O -3.708 1.060 0.981
C -0.832 -0.692 2.118
N 1.936 -0.535 -0.958
O -1.980 1.532 -0.674
C 1.207 -1.785 -0.819
O 0.170 0.525 -1.858
H 2.737 -0.416 -0.363
H -1.629 -1.433 2.150
N 0.123 -1.685 0.127
O -1.285 0.506 1.464
P -2.413 0.435 0.343
H 2.005 2.418 -2.153
H 1.924 -2.535 -0.501
H -3.652 2.011 1.101

Structure: CC(=O)NCNC(=O)COP(=O)(O)O

27
C7H15N2O2P
H 3.909 1.037 -0.914
C -2.081 -1.246 0.502
H -0.592 -1.282 1.910
H -1.167 -3.191 0.836
H 1.916 2.808 -0.181
H -2.481 0.943 1.941
H -0.533 0.028 -1.960
P 1.673 1.091 -1.850
H -1.457 -2.745 -0.858
H 2.843 -0.070 -0.026
O 1.250 0.914 1.530
C 0.479 -0.302 -1.728
N -1.382 -0.765 1.567
C -1.852 -2.694 0.154
C 0.531 1.481 0.719
C 1.061 2.205 -0.486
N -0.826 1.476 0.849
H 0.763 -1.054 -2.465
H -1.393 1.729 0.059
H -0.928 0.817 2.801
H 0.311 2.872 -0.909
H 0.489 -0.760 -0.737
H -2.811 -3.208 0.165
C 3.105 0.309 -1.013
C -1.440 0.650 1.859
O -2.851 -0.538 -0.125
H 3.465 -0.505 -1.642

Structure: CC(=O)NCNC(=O)CP(C)C